Conformers (computed, gas phase, atoms numbered as in the SMILES, hydrogens last, ±0.004 eV):

C/C(=C\C(C)(C)C)c1ccc(C)cc1:

conformer	shape	energy above the lowest (eV)
1	C2-C3-C4-C5 58°; C1-C2-C8-C9 -34°	0.000
2	C2-C3-C4-C5 7°; C1-C2-C8-C9 -144°	0.050

C/C(=C/C(C)(C)C)c1cccs1:

conformer	shape	energy above the lowest (eV)
1	C2-C3-C4-C5 -89°; C1-C2-C8-C9 -105°	0.000
2	C2-C3-C4-C5 148°; C1-C2-C8-C9 76°	0.005
3	C2-C3-C4-C5 -150°; C1-C2-C8-C9 -71°	0.006

C/C(=C/C(C)C)P(C)C:

conformer	shape	energy above the lowest (eV)
1	C2-C3-C4-C5 113°; C1-C2-P7-C8 68°	0.000
2	C2-C3-C4-C5 60°; C1-C2-P7-C8 -31°	0.151
3	C2-C3-C4-C5 119°; C1-C2-P7-C8 -128°	0.178

C/C(=C\C(C)C)P(C)C:

conformer	shape	energy above the lowest (eV)
1	C2-C3-C4-C5 -121°; C1-C2-P7-C8 -60°	0.000
2	C2-C3-C4-C5 -135°; C1-C2-P7-C8 -59°	0.002
3	C2-C3-C4-C5 -115°; C1-C2-P7-C8 64°	0.012
4	C2-C3-C4-C5 -121°; C1-C2-P7-C8 130°	0.108
5	C2-C3-C4-C5 -66°; C1-C2-P7-C8 -41°	0.136

C/C(=C/C(C)C)c1ccc(C(F)(F)F)cc1:

conformer	shape	energy above the lowest (eV)
1	C2-C3-C4-C5 122°; C1-C2-C7-C8 -122°; C9-C10-C11-F12 -134°	0.000
2	C2-C3-C4-C5 121°; C1-C2-C7-C8 -122°; C9-C10-C11-F12 160°	0.000
3	C2-C3-C4-C5 122°; C1-C2-C7-C8 57°; C9-C10-C11-F12 -50°	0.000
4	C2-C3-C4-C5 -31°; C1-C2-C7-C8 -77°; C9-C10-C11-F12 -90°	0.148

C/C(=C\C(C)C)c1ccc(C(F)(F)F)cc1:

conformer	shape	energy above the lowest (eV)
1	C2-C3-C4-C5 -114°; C1-C2-C7-C8 33°; C9-C10-C11-F12 160°	0.000
2	C2-C3-C4-C5 -92°; C1-C2-C7-C8 32°; C9-C10-C11-F12 178°	0.005
3	C2-C3-C4-C5 69°; C1-C2-C7-C8 -145°; C9-C10-C11-F12 26°	0.141